Calculated torsional energies of CO/C(C)=N/C[SiH3] (isolated molecules, the rest relaxed at each angle, atoms numbered as in the SMILES, hydrogens last, from a machine-learned potential, ±0.1 kcal/mol)

C3-N5-C6-Si7 angle (degrees),torsional energy (kcal/mol)
0,6.2
60,2.6
120,0.4
180,1.4
240,0.4
300,2.6